Heats of reaction (calculated, gas phase, 298.15 K, ±0.03 eV):

reaction: reaction enthalpy (eV), Gibbs energy of reaction (eV)
COCN(C=O)C[Si](C)(C)C + water (O) ⇌ COCNC[Si](C)(C)C + formic acid (O=CO): 0.387, 0.283
COc1ccc(CN(C=O)CC(C)=O)cc1 + nitric acid (O[N+](=O)[O-]) ⇌ COc1ccc(CN(C=O)CC(C)=O)cc1[N+](=O)[O-] + water (O): -1.088, -1.016
COc1ccc(CN(C=O)Cc2cccs2)cc1 + water (O) ⇌ COc1ccc(CNCc2cccs2)cc1 + formic acid (O=CO): 0.403, 0.340
CP(C)CN(C=O)CC#N + chlorine (ClCl) ⇌ CP(C)CN(C=O)C(Cl)C#N + hydrogen chloride (Cl): -1.053, -1.021
CP(C)CN(C=O)CC=O + hydrogen peroxide (OO) ⇌ CP(C)CN(CC=O)C(=O)O + water (O): -3.561, -3.503
CP(C)CN(C=O)CCC(=O)O + methylamine (CN) ⇌ CNC(=O)CCN(C=O)CP(C)C + water (O): -0.375, -0.321
CS(=O)(=O)CN(C=O)CCC#N + hydrogen peroxide (OO) ⇌ CS(=O)(=O)CN(CCC#N)C(=O)O + water (O): -3.558, -3.513
CS(=O)(=O)CN(C=O)CCc1ccccc1 + chlorine (ClCl) ⇌ O=CN(CCc1ccccc1)CS(=O)(=O)CCl + hydrogen chloride (Cl): -0.946, -0.929
CS(=O)(=O)CN(C=O)CO + chlorine (ClCl) ⇌ CS(=O)(=O)CN(C=O)C(O)Cl + hydrogen chloride (Cl): -1.304, -1.265
CS(=O)CN(C=O)CC1CCC1 + hydrogen peroxide (OO) ⇌ CS(=O)CN(CC1CCC1)C(=O)O + water (O): -3.489, -3.453
CSCN(C=O)CC1CO1 + chlorine (ClCl) ⇌ CSC(Cl)N(C=O)CC1CO1 + hydrogen chloride (Cl): -1.197, -1.157
CSCN(C=O)CN(C)C + water (O) ⇌ CSCNCN(C)C + formic acid (O=CO): 0.418, 0.352